Isomers (calculated, isolated molecules, 298.15 K)

C12H18N4O2S (±0.013 eV):

isomer: relative enthalpy (eV)
OCc1nncnc1OC[C@@H]1CN[C@H]2SCC[C@H]2C1: 0.000
OCc1nncnc1OC[C@@H]1CN[C@@H]2SCC[C@@H]2C1: 0.041
OCc1nncnc1OC[C@@H]1CN[C@H]2SCC[C@@H]2C1: 0.100
OCc1nncnc1OC[C@@H]1CN[C@@H]2SCC[C@H]2C1: 0.141

C16H28N6 (±0.014 eV):

NNc1cnn([C@@H](N)C[C@@H]2CCC[C@H]3C[C@@H]4CCCC[C@@]432)n1: 0.000
NNc1cnn([C@@H](N)C[C@@H]2CCC[C@H]3C[C@H]4CCCC[C@]432)n1: 0.271
NNc1cnn([C@@H](N)C[C@@H]2CCC[C@H]3C[C@@H]4CCCC[C@]432)n1: 1.758
NNc1cnn([C@@H](N)C[C@@H]2CCC[C@@H]3C[C@H]4CCCC[C@@]432)n1: 1.922

C6H13NO3 (±0.02 eV):

CCC[C@@](N)(O)OC(C)=O: 0.000
CC(=O)N[C@@H](CO)CCO: 0.596
O=C(CCO)NCCCO: 0.616
CO[C@@H](NC(C)C)C(=O)O: 0.934
COC(C)(NC(C)=O)OC: 0.988
CN(C)CC(=O)OCCO: 1.467

C13H13F3N4O2 (±0.014 eV):

CN(C)c1cnnc(CO[C@@H]2[C@H](C#N)[C@H]2C(F)(F)F)c1C=O: 0.000
CN(C)c1cnnc(CO[C@@H]2[C@@H](C#N)[C@H]2C(F)(F)F)c1C=O: 0.016
CN(C)c1cnnc(CO[C@@H]2[C@@H](C#N)[C@@H]2C(F)(F)F)c1C=O: 0.094
CN(C)c1cnnc(CO[C@@H]2[C@H](C#N)[C@@H]2C(F)(F)F)c1C=O: 0.140

C14H15ClN4O3S2 (±0.015 eV):

C=C[C@@H]1C[C@](C(=O)Nc2cncc(CCl)c2)(S(N)(=O)=O)S[C@@H]1C#N: 0.000
C=C[C@@H]1C[C@@](C(=O)Nc2cncc(CCl)c2)(S(N)(=O)=O)S[C@@H]1C#N: 0.012
C=C[C@@H]1C[C@](C(=O)Nc2cncc(CCl)c2)(S(N)(=O)=O)S[C@H]1C#N: 0.061
C=C[C@@H]1C[C@@](C(=O)Nc2cncc(CCl)c2)(S(N)(=O)=O)S[C@H]1C#N: 0.086

C8H15NO (±0.02 eV):

CC(C)(C)N1CCCC1=O: 0.000
CC[C@@H]1CCN(C)C(=O)C1: 0.104
CC(=O)N/C=C\CC(C)C: 0.446
C=CCCN(C=O)CCC: 1.090
C=C[C@@H](OC(C)=N)C(C)C: 1.254
CC(C)(C)CC(=C=O)CN: 1.403
C=CC[C@@](N)(O)CC1CC1: 1.872
C[C@@H]1CN(C2CC2)CCO1: 2.024

C14H13F (±0.011 eV):

CC#C/C=C(\c1ccc(F)cc1)C1CC1: 0.000
CC#C/C=C(/c1ccc(F)cc1)C1CC1: 0.008

C8H15NO2 (±0.009 eV):

CN(C)[C@@H]1CC[C@@H](C(=O)O)C1: 0.000
CN(C)[C@@H]1CC[C@H](C(=O)O)C1: 0.012